# Reaction enthalpies from bond strengths, calculated (isolated molecules, 298.15 K, bond dissociation enthalpies in kJ/mol, machine-learned potential, ±2 kJ/mol)

Nc1ccc2cccc(C=O)c2c1 + N (ammonia) → NC=O (formamide) + Nc1ccc2ccccc2c1
Broken: C-C in Nc1ccc2cccc(C=O)c2c1 416.6, N-H in N (ammonia) 448.6
Formed: C-N in NC=O (formamide) 416.0, C-H in Nc1ccc2ccccc2c1 472.5
ΔH = 865.2 - 888.5 = -23.3 kJ/mol

CCc1ccc2cc(C(C)C)oc2c1 + ClCl (chlorine) → CCl (chloromethane) + CC(C)c1cc2ccc(CCl)cc2o1
Broken: C-C in CCc1ccc2cc(C(C)C)oc2c1 321.6, Cl-Cl in ClCl (chlorine) 242.0
Formed: C-Cl in CCl (chloromethane) 349.7, C-Cl in CC(C)c1cc2ccc(CCl)cc2o1 297.0
ΔH = 563.6 - 646.7 = -83.1 kJ/mol

O=CC1CCC(C(F)(F)F)CC1 + S (hydrogen sulfide) → FC(F)(F)C1CCC(S)CC1 + C=O (formaldehyde)
Broken: C-C in O=CC1CCC(C(F)(F)F)CC1 345.5, S-H in S (hydrogen sulfide) 380.5
Formed: C-S in FC(F)(F)C1CCC(S)CC1 313.1, C-H in C=O (formaldehyde) 368.5
ΔH = 726.0 - 681.6 = 44.4 kJ/mol

COC(=O)CN=CCOC(C)=O + OO (hydrogen peroxide) → O (water) + COC(=O)CN=C(O)COC(C)=O
Broken: H-C in COC(=O)CN=CCOC(C)=O 407.2, O-O in OO (hydrogen peroxide) 209.5
Formed: H-O in O (water) 496.4, C-O in COC(=O)CN=C(O)COC(C)=O 455.1
ΔH = 616.7 - 951.5 = -334.8 kJ/mol